Heats of reaction (calculated, gas phase, 298.15 K, ±0.8 kcal/mol):

| reaction | type | reaction enthalpy (kcal/mol) | ΔG (kcal/mol) |
| --- | --- | --- | --- |
| NC(=O)c1cc2ccc([N+](=O)[O-])cc2o1 + nitric acid (O[N+](=O)[O-]) ⇌ NC(=O)c1cc2cc([N+](=O)[O-])c([N+](=O)[O-])cc2o1 + water (O) | nitration of the aromatic ring with nitric acid | -18.3 | -16.8 |
| NC(=O)c1cc2ccc([N+](=O)[O-])cc2o1 + 3 hydrogen ([H][H]) ⇌ NC(=O)c1cc2ccc(N)cc2o1 + 2 water (O) | reduction of the nitro group with hydrogen | -109.8 | -106.8 |
| NC(=O)c1cc2ccc([N+](=O)[O-])cc2o1 + chlorine (ClCl) ⇌ NC(=O)c1cc2c(Cl)cc([N+](=O)[O-])cc2o1 + hydrogen chloride (Cl) | chlorination of the aromatic ring | -27.8 | -27.3 |
| NC(=O)c1cc2ccc([N+](=O)[O-])cc2o1 + water (O) ⇌ ammonia (N) + O=C(O)c1cc2ccc([N+](=O)[O-])cc2o1 | hydrolysis of the C(=O)-N bond | 4.4 | 4.7 |
| NC(=O)c1cc2ccc([N+](=O)[O-])cc2o1 + methane (C) ⇌ Cc1cc2ccc([N+](=O)[O-])cc2o1 + formamide (NC=O) | exchange of groups with methane | 5.6 | 3.2 |
| NC(=O)c1cc2ccc([N+](=O)[O-])cc2o1 + nitric acid (O[N+](=O)[O-]) ⇌ NC(=O)c1cc2ccc([N+](=O)[O-])c([N+](=O)[O-])c2o1 + water (O) | nitration of the aromatic ring with nitric acid | -15.6 | -14.0 |
| NC(=O)c1cc2ccc([N+](=O)[O-])cc2o1 + chlorine (ClCl) ⇌ NC(=O)c1cc2cc(Cl)c([N+](=O)[O-])cc2o1 + hydrogen chloride (Cl) | chlorination of the aromatic ring | -20.9 | -20.4 |
| C=CC(CC(C)=O)C(=O)NCC(C)(C)C + hydrogen bromide (Br) ⇌ CC(=O)CC(CCBr)C(=O)NCC(C)(C)C | addition of hydrogen bromide to the C=C bond | -16.5 | -5.8 |
| C=CC(CC(C)=O)C(=O)NCC(C)(C)C + water (O) ⇌ CC(=O)CC(CCO)C(=O)NCC(C)(C)C | addition of water to the C=C bond | -10.2 | 1.1 |
| C=CC(CC(C)=O)C(=O)NCC(C)(C)C + hydrogen ([H][H]) ⇌ CCC(CC(C)=O)C(=O)NCC(C)(C)C | hydrogenation of the C=C bond | -29.3 | -21.4 |
| C=CC(CC(C)=O)C(=O)NCC(C)(C)C + hydrogen ([H][H]) ⇌ C=CC(CC(C)O)C(=O)NCC(C)(C)C | hydrogenation of the C=O bond | -13.4 | -4.1 |
| C=CC(CC(C)=O)C(=O)NCC(C)(C)C + water (O) ⇌ C=CC(CC(C)(O)O)C(=O)NCC(C)(C)C | hydration of the carbonyl group | -6.4 | 5.9 |
| C=CC(CC(C)=O)C(=O)NCC(C)(C)C + methanol (CO) ⇌ C=CC(CC(C)(O)OC)C(=O)NCC(C)(C)C | addition of methanol to the carbonyl group | -9.8 | 4.3 |
| C=CC(CC(C)=O)C(=O)NCC(C)(C)C + hydrogen bromide (Br) ⇌ CC(=O)CC(C(=O)NCC(C)(C)C)C(C)Br | addition of hydrogen bromide to the C=C bond | -19.5 | -8.3 |
| C=CC(CC(C)=O)C(=O)NCC(C)(C)C + hydroxylamine (NO) ⇌ C=CC(CC(C)=NO)C(=O)NCC(C)(C)C + water (O) | oxime formation | -9.3 | -7.8 |